# Reaction enthalpies from bond strengths (computed, isolated molecules, 298.15 K, bond dissociation enthalpies in kcal/mol, ±0.6 kcal/mol)

CS(=O)(=O)c1c[nH]c2cc(F)ccc12 + ClCl → CS(=O)(=O)c1c[nH]c2cc(F)c(Cl)cc12 + Cl
Broken: C-H in CS(=O)(=O)c1c[nH]c2cc(F)ccc12 115.7, Cl-Cl in ClCl 57.8
Formed: C-Cl in CS(=O)(=O)c1c[nH]c2cc(F)c(Cl)cc12 96.4, H-Cl in Cl 103.0
ΔH = 173.5 - 199.4 = -25.9 kcal/mol

O=[N+]([O-])c1ccc(COB(O)O)cc1 + CCl → C + O=[N+]([O-])c1ccc(COB(O)O)c(Cl)c1
Broken: H-C in O=[N+]([O-])c1ccc(COB(O)O)cc1 113.3, C-Cl in CCl 83.6
Formed: H-C in C 104.7, C-Cl in O=[N+]([O-])c1ccc(COB(O)O)c(Cl)c1 96.7
ΔH = 196.9 - 201.4 = -4.5 kcal/mol